# Computed conformers (gas phase, atoms numbered as in the SMILES, hydrogens last, ±0.1 kcal/mol)

## O=C=C(CC(=O)O)c1ccncc1

conformer	shape	relative energy (kcal/mol)
1	C2-C3-C4-C5 -110°; C3-C4-C5-O6 -123°; C4-C5-O7-H16 180°; C2-C3-C8-C9 179°	0.00
2	C2-C3-C4-C5 -107°; C3-C4-C5-O6 28°; C4-C5-O7-H16 -177°; C2-C3-C8-C9 178°	0.19

## C[C@H]1c2nc[nH]c2CC[C@@H]1B(O)O

conformer	shape	relative energy (kcal/mol)
1	C9-C10-B11-O12 -107°; C10-B11-O12-H25 -3°; C10-B11-O13-H26 -178°	0.00
2	C9-C10-B11-O12 -44°; C10-B11-O12-H25 -178°; C10-B11-O13-H26 0°	0.36
3	C9-C10-B11-O12 -82°; C10-B11-O12-H25 -4°; C10-B11-O13-H26 5°	2.43
4	C9-C10-B11-O12 -92°; C10-B11-O12-H25 178°; C10-B11-O13-H26 -176°	3.06

## CS(=O)(=O)c1cccc(NCC(N)=O)c1

conformer	shape	relative energy (kcal/mol)
1	C1-S2-C5-C6 -85°; C8-C9-N10-C11 19°; C9-N10-C11-C12 -82°; N10-C11-C12-N13 -22°; C11-C12-N13-H25 178°	0.00
2	C1-S2-C5-C6 86°; C8-C9-N10-C11 20°; C9-N10-C11-C12 -83°; N10-C11-C12-N13 -22°; C11-C12-N13-H25 178°	0.08
3	C1-S2-C5-C6 -84°; C8-C9-N10-C11 -162°; C9-N10-C11-C12 159°; N10-C11-C12-N13 168°; C11-C12-N13-H25 1°; hydrogen bond N10-H···O14 2.13 Å	0.10
4	C1-S2-C5-C6 -98°; C8-C9-N10-C11 156°; C9-N10-C11-C12 85°; N10-C11-C12-N13 17°; C11-C12-N13-H25 -8°	0.53

## COC(=O)c1cccc(C#CN2CCc3[nH]cnc32)c1P(C)C

conformer	shape	relative energy (kcal/mol)
1	C1-O2-C3-O4 8°; O2-C3-C5-C6 -118°; C9-C20-P21-C22 -44°	0.00
2	C1-O2-C3-O4 -8°; O2-C3-C5-C6 115°; C9-C20-P21-C22 -61°	0.03

## COC(=O)c1ccco1

conformer	shape	relative energy (kcal/mol)
1	C1-O2-C3-O4 0°; O2-C3-C5-C6 180°	0.00
2	C1-O2-C3-O4 0°; O2-C3-C5-C6 0°	0.11
3	C1-O2-C3-O4 0°; O2-C3-C5-C6 1°	1.19

## CC(=O)c1ccc(N[N+](=O)[O-])cc1

conformer	shape	relative energy (kcal/mol)
1	C1-C2-C4-C5 -180°; C6-C7-N8-N9 -128°; C7-N8-N9-O10 156°	0.00
2	C1-C2-C4-C5 0°; C6-C7-N8-N9 124°; C7-N8-N9-O10 -156°	0.30